Calculated bonds broken and formed (gas phase, 298.15 K, bond dissociation enthalpies in kJ/mol, ±2 kJ/mol)

CC(C)CC(N)CC=O + BrBr → CC(Br)CC(N)CC=O + CBr; broken C-C in CC(C)CC(N)CC=O 363, Br-Br in BrBr 192; formed C-Br in CC(Br)CC(N)CC=O 290, C-Br in CBr 294; ΔH 555 - 584 = -29 kJ/mol

CC(CC=O)C(C)(C)C + O → CC(C(O)C=O)C(C)(C)C + [H][H]; broken C-H in CC(CC=O)C(C)(C)C 374, O-H in O 496; formed C-O in CC(C(O)C=O)C(C)(C)C 359, H-H in [H][H] 435; ΔH 870 - 794 = 76 kJ/mol

CC(CC=O)C(N)=O + N → NCC=O + CCC(N)=O; broken C-C in CC(CC=O)C(N)=O 325, N-H in N 449; formed C-N in NCC=O 332, C-H in CCC(N)=O 392; ΔH 774 - 724 = 50 kJ/mol